Calculated bonds broken and formed (gas phase, 298.15 K, bond dissociation enthalpies in kJ/mol, machine-learned potential, ±1.9 kJ/mol)

NC=CC1CC1Cl + hydrogen fluoride, F -> NF + C=CC1CC1Cl
Broken: N-C in NC=CC1CC1Cl 436.0, F-H in hydrogen fluoride, F 570.3
Formed: N-F in NF 291.8, C-H in C=CC1CC1Cl 468.8
ΔH = 1006.3 - 760.6 = 245.7 kJ/mol